## Vibrations, computed (isolated molecules, harmonic)

### CCCN(C)[C@@H]1[C@@H]2CCO[C@@H]2O[C@H]1C(C)(C)C, C14H27NO2

Frequencies (harmonic, cm-1): 40, 53, 59, 72, 92, 133, 141, 179, 184, 211, 218, 236, 257, 267, 275, 280, 299, 306, 328, 339, 372, 382, 412, 434, 460, 521, 557, 568, 606, 646, 680, 776, 791, 814, 830, 865, 900, 910, 920, 940, 947, 953, 957, 964, 972, 1000, 1019, 1027, 1052, 1055, 1067, 1082, 1101, 1111, 1129, 1133, 1143, 1168, 1173, 1213, 1220, 1234, 1251, 1260, 1261, 1276, 1298, 1308, 1311, 1321, 1333, 1343, 1354, 1372, 1382, 1386, 1392, 1396, 1399, 1406, 1409, 1419, 1427, 1438, 1461, 1485, 1487, 1494, 1496, 1497, 1500, 1506, 1508, 1510, 1512, 1513, 1528, 1531, 1533, 2920, 2972, 2983, 3002, 3024, 3027, 3031, 3037, 3039, 3043, 3048, 3064, 3072, 3075, 3081, 3084, 3093, 3099, 3103, 3110, 3113, 3116, 3123, 3128, 3131, 3133, 3138
Zero-point energy: 251.8 kcal/mol
Entropy at 298.15 K (vibrations below 60 cm^-1 counted as 60): 566.4 J/(mol K)
Rotational constants (GHz): 0.567, 0.403, 0.276

### CCCN(C)[C@@H]1[C@H]2CCO[C@@H]2O[C@@H]1C(C)(C)C, C14H27NO2

Frequencies (harmonic, cm-1): 45, 57, 71, 90, 100, 124, 141, 152, 174, 208, 242, 251, 262, 274, 276, 294, 316, 329, 334, 345, 365, 387, 397, 412, 441, 482, 562, 587, 610, 644, 671, 701, 763, 782, 834, 858, 874, 909, 932, 938, 942, 951, 957, 962, 965, 1008, 1023, 1038, 1050, 1057, 1066, 1104, 1112, 1124, 1128, 1161, 1168, 1186, 1198, 1207, 1221, 1230, 1238, 1254, 1254, 1280, 1292, 1294, 1309, 1312, 1319, 1339, 1368, 1369, 1380, 1388, 1391, 1396, 1410, 1416, 1420, 1424, 1429, 1450, 1466, 1484, 1488, 1497, 1498, 1501, 1504, 1505, 1507, 1510, 1512, 1518, 1522, 1530, 1538, 2896, 2910, 2914, 2945, 3008, 3025, 3028, 3032, 3037, 3044, 3055, 3062, 3070, 3074, 3087, 3090, 3093, 3097, 3102, 3105, 3110, 3121, 3123, 3130, 3138, 3140, 3152
Zero-point energy: 251.6 kcal/mol
Entropy at 298.15 K (vibrations below 60 cm^-1 counted as 60): 563.3 J/(mol K)
Rotational constants (GHz): 0.549, 0.422, 0.288

### O=C(Nc1nccnn1)c1nccc(Oc2cnoc2)n1, C11H7N7O3

Frequencies (harmonic, cm-1): 19, 29, 47, 50, 64, 72, 110, 148, 205, 206, 211, 244, 340, 348, 355, 385, 386, 432, 493, 545, 597, 600, 624, 638, 657, 674, 715, 739, 757, 767, 818, 827, 858, 861, 862, 876, 882, 908, 910, 918, 996, 1002, 1007, 1011, 1031, 1038, 1072, 1108, 1110, 1145, 1171, 1189, 1203, 1256, 1273, 1303, 1352, 1358, 1370, 1416, 1437, 1477, 1485, 1501, 1556, 1579, 1606, 1619, 1631, 1648, 1796, 3183, 3199, 3219, 3236, 3262, 3308, 3557
Zero-point energy: 119.9 kcal/mol
Entropy at 298.15 K (vibrations below 60 cm^-1 counted as 60): 550.1 J/(mol K)
Rotational constants (GHz): 0.720, 0.139, 0.116

### CC(=O)N[C@@H]1CCC[C@@H](OC(C)=O)C1, C10H17NO3

Frequencies (harmonic, cm-1): 35, 43, 48, 59, 73, 95, 98, 137, 202, 220, 265, 289, 329, 355, 395, 439, 449, 467, 490, 520, 612, 621, 635, 657, 694, 812, 850, 878, 903, 916, 938, 974, 986, 1003, 1028, 1056, 1059, 1061, 1073, 1081, 1092, 1118, 1174, 1192, 1236, 1269, 1289, 1291, 1297, 1332, 1340, 1366, 1374, 1380, 1398, 1405, 1410, 1418, 1427, 1479, 1480, 1487, 1488, 1493, 1496, 1498, 1512, 1545, 1745, 1788, 3030, 3034, 3038, 3046, 3056, 3064, 3067, 3068, 3090, 3096, 3104, 3112, 3135, 3142, 3155, 3182, 3630
Zero-point energy: 168.3 kcal/mol
Entropy at 298.15 K (vibrations below 60 cm^-1 counted as 60): 519.5 J/(mol K)
Rotational constants (GHz): 1.159, 0.382, 0.317